Reaction energies (calculated, isolated molecules, 298.15 K, ±3 kJ/mol):

reaction: type; heat of reaction (kJ/mol); ΔG (kJ/mol)
- Cc1cocc1CO ⇌ Cc1cocc1C=O + [H][H]: loss of hydrogen from the alcohol; 58.6; 24.1
- Cc1cocc1CO + ClCl ⇌ Cc1c(CO)coc1Cl + Cl: chlorination of the aromatic ring; -114.7; -113.5
- Cc1cocc1CO + ClCl ⇌ Cc1coc(Cl)c1CO + Cl: chlorination of the aromatic ring; -114.3; -112.7
- Cc1cocc1CO + ClCl ⇌ Cc1cocc1C(O)Cl + Cl: chlorination of a saturated carbon; -135.6; -132.0
- Cc1cocc1CO + O[N+](=O)[O-] ⇌ Cc1coc([N+](=O)[O-])c1CO + O: nitration of the aromatic ring with nitric acid; -113.6; -105.3
- Cc1cocc1CO + C ⇌ CO + Cc1cocc1C: exchange of groups with methane; 20.7; 14.1
- Cc1cocc1CO + O[N+](=O)[O-] ⇌ Cc1c(CO)coc1[N+](=O)[O-] + O: nitration of the aromatic ring with nitric acid; -109.4; -104.4
- Cc1cocc1CO + ClCl ⇌ OCc1cocc1CCl + Cl: chlorination of a saturated carbon; -114.5; -110.6
- Cc1cocc1N + O[N+](=O)[O-] ⇌ Cc1c(N)coc1[N+](=O)[O-] + O: nitration of the aromatic ring with nitric acid; -114.1; -110.2
- Cc1cocc1N + O[N+](=O)[O-] ⇌ Cc1coc([N+](=O)[O-])c1N + O: nitration of the aromatic ring with nitric acid; -139.1; -131.3
- Cc1cocc1N + ClCl ⇌ Cc1coc(Cl)c1N + Cl: chlorination of the aromatic ring; -117.4; -115.6
- Cc1cocc1N + ClCl ⇌ Nc1cocc1CCl + Cl: chlorination of a saturated carbon; -119.2; -115.8
- Cc1cocc1N + ClCl ⇌ Cc1c(N)coc1Cl + Cl: chlorination of the aromatic ring; -116.5; -115.0
- Cc1cocc1N(C)C + O[N+](=O)[O-] ⇌ Cc1c(N(C)C)coc1[N+](=O)[O-] + O: nitration of the aromatic ring with nitric acid; -115.0; -109.2
- Cc1cocc1N(C)C + ClCl ⇌ Cc1c(N(C)C)coc1Cl + Cl: chlorination of the aromatic ring; -117.3; -115.5
- Cc1cocc1N(C)C + ClCl ⇌ Cc1coc(Cl)c1N(C)C + Cl: chlorination of the aromatic ring; -106.2; -105.7
- Cc1cocc1N(C)C + ClCl ⇌ Cc1cocc1N(C)CCl + Cl: chlorination of a saturated carbon; -140.4; -139.0
- Cc1cocc1N(C)C + O[N+](=O)[O-] ⇌ Cc1coc([N+](=O)[O-])c1N(C)C + O: nitration of the aromatic ring with nitric acid; -102.7; -98.3
- Cc1cocc1N(C)C + ClCl ⇌ CN(C)c1cocc1CCl + Cl: chlorination of a saturated carbon; -114.5; -112.4